**Conformers of N[C@@H](O)Cc1ccc([N+](=O)[O-])cc1 (calculated, gas phase, atoms numbered as in the SMILES, hydrogens last, machine-learned potential, ±0.1 kcal/mol)**

conformer: shape | energy above the lowest (kcal/mol)
1: H14-N1-C2-O3 54°; N1-C2-O3-H17 62°; N1-C2-C4-C5 -63°; C2-C4-C5-C6 -87°; C7-C8-N9-O10 180° | 0.00
2: H14-N1-C2-O3 -59°; N1-C2-O3-H17 -178°; N1-C2-C4-C5 178°; C2-C4-C5-C6 93°; C7-C8-N9-O10 179° | 0.23